**Bond strengths, calculated (gas phase, 298.15 K, machine-learned potential, ±1.9 kJ/mol)**

NCc1cscc1F

bond	radicals formed	bond dissociation enthalpy (kJ/mol)
C-F	NCc1[c]csc1 + fluorine atom, [F]	526.3
C-H	NCc1cs[c]c1F + hydrogen atom, [H]	501.9
C-H	NCc1[c]scc1F + hydrogen atom, [H]	493.0
C-C	[CH2]N + Fc1[c]csc1	419.9
N-H	[NH]Cc1cscc1F + hydrogen atom, [H]	418.6
C-H	N[CH]c1cscc1F + hydrogen atom, [H]	339.2
C-N	amino radical, [NH2] + [CH2]c1cscc1F	309.3

NCc1cscc1O

bond	radicals formed	bond dissociation enthalpy (kJ/mol)
C-H	NCc1cs[c]c1O + hydrogen atom, [H]	499.4
C-H	NCc1[c]scc1O + hydrogen atom, [H]	490.6
C-O	NCc1[c]csc1 + hydroxyl radical, [OH]	485.3
C-C	[CH2]N + Oc1[c]csc1	434.6
N-H	[NH]Cc1cscc1O + hydrogen atom, [H]	426.4
C-H	N[CH]c1cscc1O + hydrogen atom, [H]	357.7
O-H	NCc1cscc1[O] + hydrogen atom, [H]	357.0
C-N	amino radical, [NH2] + [CH2]c1cscc1O	326.9

Nc1ccsc1

bond	radicals formed	bond dissociation enthalpy (kJ/mol)
C-H	Nc1[c]scc1 + hydrogen atom, [H]	496.1
C-H	Nc1c[c]sc1 + hydrogen atom, [H]	492.2
C-H	Nc1[c]csc1 + hydrogen atom, [H]	483.4
C-N	amino radical, [NH2] + [c]1ccsc1	435.5
N-H	[NH]c1ccsc1 + hydrogen atom, [H]	368.5